## Conformers (calculated, isolated molecules, atoms numbered as in the SMILES, hydrogens last, ±0.4 kJ/mol)

### CC(C)(C)[C@@H]1CCC[C@H]2CCC[C@H]2C1

conformer: shape, ΔE (kJ/mol)
1: C1-C2-C5-C6 72°, 0.00
2: C1-C2-C5-C6 59°, 6.13
3: C1-C2-C5-C6 -69°, 7.03
4: C1-C2-C5-C6 177°, 10.89

### CC(C)(C)[C@@H]1CCC[C@H]2CCCC[C@@H]2C1

1: C1-C2-C5-C6 74°; C8 on C9 equatorial; C15 on C14 equatorial, 0.00
2: C1-C2-C5-C6 -180°; C8 on C9 equatorial; C15 on C14 equatorial, 5.39
3: C1-C2-C5-C6 -166°, 21.75
4: C1-C2-C5-C6 -47°, 25.18
5: C1-C2-C5-C6 -64°, 31.25

### CC(C)(C)[C@@H]1CCC[C@H]2CCCC[C@H]2C1

1: C1-C2-C5-C6 -66°; C8 on C9 axial; C15 on C14 equatorial, 0.00
2: C1-C2-C5-C6 -68°; C8 on C9 equatorial; C15 on C14 axial, 2.53
3: C1-C2-C5-C6 -53°, 19.49
4: C1-C2-C5-C6 -76°, 25.00
5: C1-C2-C5-C6 176°, 25.05